**Conformers (calculated, gas phase, atoms numbered as in the SMILES, hydrogens last, machine-learned potential, ±0.1 kcal/mol)**

C[C@H](C1CC1)[C@H]1C[C@@H]2CCN[C@H]2O1:

conformer,shape,relative energy (kcal/mol)
1,C1-C2-C3-C4 81°; C1-C2-C6-C7 -58°,0.00
2,C1-C2-C3-C4 153°; C1-C2-C6-C7 74°,0.17
3,C1-C2-C3-C4 73°; C1-C2-C6-C7 -172°,0.46
4,C1-C2-C3-C4 41°; C1-C2-C6-C7 71°,1.39

C[C@H](C1CC1)[C@@H]1C[C@H]2CCN[C@H]2O1:

conformer,shape,relative energy (kcal/mol)
1,C1-C2-C3-C4 145°; C1-C2-C6-C7 -178°,0.00
2,C1-C2-C3-C4 148°; C1-C2-C6-C7 -180°,0.18
3,C1-C2-C3-C4 41°; C1-C2-C6-C7 -58°,0.88
4,C1-C2-C3-C4 -70°; C1-C2-C6-C7 -48°,1.59
5,C1-C2-C3-C4 146°; C1-C2-C6-C7 -179°,2.15